Proton affinities, calculated (gas phase, 298.15 K, machine-learned potential, ±1.9 kJ/mol)

C=COC(=O)COC

| ion formed | atom | proton affinity (kJ/mol) |
| --- | --- | --- |
| C=COC(=[OH+])COC | O | 841 |
| C=COC(=O)C[OH+]C | O | 818 |
| C=C[OH+]C(=O)COC | O | 758 |

C=COC(=O)CS

| ion formed | atom | proton affinity (kJ/mol) |
| --- | --- | --- |
| C=COC(=[OH+])CS | O | 825 |
| C=COC(=O)C[SH2+] | S | 787 |

C=COC(=O)CSC

| ion formed | atom | proton affinity (kJ/mol) |
| --- | --- | --- |
| C=COC(=[OH+])CSC | O | 838 |
| C=COC(=O)C[SH+]C | S | 833 |